Isomers of C12H12ClFO (calculated, isolated molecules, 298.15 K, ±0.011 eV)

{"isomer": "C=C[C@@H](OC/C=C/Cl)c1ccc(F)cc1", "relative_enthalpy_ev": 0.028}
{"isomer": "C=C[C@@H](OC/C=C\\Cl)c1ccc(F)cc1", "relative_enthalpy_ev": 0.000}